Distorted molecules: computed positions (Å) and forces (eV/Å, ±0.009); atoms in the order of the SMILES, hydrogens last

**O=C(O)/C=C(\O)Cc1ccccc1**

Energy above the relaxed shape: 10.330 eV

23
positions, forces
O 0.773 3.195 -2.615 -1.593 -1.755 0.648
C -0.103 2.485 -2.025 2.628 5.356 -2.048
O -1.369 2.791 -2.089 -1.349 4.488 -2.670
C 0.194 1.630 -1.030 -4.384 -7.762 4.335
C 1.330 0.954 -0.821 2.384 -3.198 0.374
O 2.425 1.449 -1.392 13.852 -30.954 14.667
C 1.770 -0.430 -0.047 -4.135 3.599 4.474
C 0.423 -1.036 0.688 5.967 3.758 -2.451
C -0.274 -1.974 0.139 -2.488 -4.832 -5.925
C -1.531 -2.521 0.687 7.047 1.349 -6.088
C -1.837 -2.138 1.853 -3.178 0.720 4.477
C -1.073 -1.197 2.494 1.693 2.737 0.315
C 0.046 -0.453 1.809 -3.429 -0.921 7.647
H -1.306 3.790 -2.595 -0.470 -4.080 1.658
H -0.962 0.838 -0.623 3.688 2.690 -0.996
H 2.156 2.033 -1.660 -12.785 32.288 -15.556
H 2.177 -1.241 -0.573 1.063 -0.267 -1.182
H 2.362 -0.007 0.926 -0.688 -1.266 -2.744
H 0.173 -2.288 -1.079 -1.754 0.510 3.841
H -1.908 -3.168 0.032 -2.380 -2.659 -1.826
H -2.796 -2.539 2.190 0.461 0.307 0.982
H -1.396 -1.026 3.519 0.486 0.704 -0.170
H 0.599 0.243 2.530 -0.640 -0.812 -1.762

**C[S@](=O)/C=C/C(=O)COC(F)(F)F**

Energy above the relaxed shape: 0.386 eV

20
positions, forces
C 0.224 0.786 3.427 -1.012 -0.111 1.361
S -0.281 1.976 2.213 0.057 0.296 -0.280
O -1.696 1.712 1.895 -0.063 -0.065 -0.063
C 0.719 1.288 0.931 -1.140 0.183 -0.349
C 0.157 0.823 -0.186 -1.915 0.322 0.917
C 0.973 0.304 -1.256 1.296 -0.661 -2.611
O 2.196 0.384 -1.331 -0.990 0.080 0.587
C 0.269 -0.339 -2.523 2.714 1.741 1.039
O -0.983 -0.765 -2.269 -2.198 -1.803 1.004
C -1.046 -2.025 -1.739 -1.183 -0.029 -1.830
F -0.691 -2.935 -2.676 0.427 0.308 0.596
F -2.302 -2.269 -1.459 -0.489 0.106 0.320
F -0.334 -2.218 -0.658 0.705 0.125 0.265
H -0.345 1.055 4.350 0.427 -0.155 -0.652
H -0.109 -0.209 3.118 0.316 0.123 -0.076
H 1.278 0.871 3.650 0.259 -0.134 -0.158
H 1.759 1.385 1.042 1.289 -0.049 0.196
H -0.971 0.828 -0.252 1.413 -0.130 -0.024
H 0.949 -1.099 -2.883 0.067 -0.318 -0.141
H 0.205 0.438 -3.275 0.019 0.171 -0.102

**NC(=O)/C=C\[C@H](O)[C@H]1CO1**

Energy above the relaxed shape: 5.257 eV

19
positions, forces
N 1.794 -2.447 1.732 1.340 9.566 0.886
C 1.152 -1.353 1.096 4.548 3.938 7.219
O 1.506 -0.120 1.623 -2.064 -5.857 -3.544
C 0.096 -1.671 0.200 13.935 -14.864 6.291
C -0.613 -0.971 -0.311 -16.528 18.155 -9.444
C -0.891 0.677 0.140 -1.544 -4.715 1.776
O -2.358 0.902 0.019 2.697 0.099 -0.621
C 0.058 1.548 -0.539 -6.317 1.566 -2.361
C -0.437 2.010 -1.841 5.744 2.742 -0.155
O -0.494 2.923 -0.715 0.511 -1.223 0.181
H 1.575 -3.267 1.510 -2.245 -8.336 -2.354
H 2.539 -2.327 2.417 -0.654 0.472 -0.607
H 0.198 -2.632 -0.372 0.106 0.075 1.387
H -1.395 -1.160 -1.067 0.753 -0.375 0.285
H -0.700 0.573 1.203 0.193 0.612 0.161
H -2.358 1.860 0.121 -0.493 0.226 -0.084
H 0.982 1.417 -0.225 4.406 -0.155 0.906
H 0.408 2.364 -2.565 -1.782 -0.809 1.051
H -1.332 1.810 -2.268 -2.604 -1.116 -0.973

**CC(=O)C[C@H]1C(=O)OC[C@@H]1c1ccc(C)cc1**

Energy above the relaxed shape: 1.900 eV

33
positions, forces
C 0.840 -0.738 4.343 1.570 -0.263 1.836
C 0.015 -0.863 3.183 -2.147 0.295 -1.641
O -1.193 -0.650 3.228 0.821 -0.196 -0.148
C 0.718 -1.267 1.912 -2.598 1.567 -1.272
C -0.221 -1.613 0.749 -1.245 0.096 1.461
C -1.270 -2.695 1.178 0.255 4.996 -3.990
O -1.105 -3.556 1.905 0.615 -4.336 3.667
O -2.399 -2.478 0.470 -0.244 0.609 -0.505
C -2.239 -1.294 -0.399 -0.141 -2.085 -1.157
C -1.100 -0.484 0.182 -0.142 -0.676 0.037
C -0.423 0.352 -0.844 -0.899 3.806 1.668
C -0.422 1.833 -0.666 0.684 -6.030 -0.420
C 0.302 2.571 -1.528 -1.309 4.571 1.886
C 0.828 2.126 -2.636 1.689 -5.245 -5.573
C 1.510 2.952 -3.728 0.225 0.456 -0.379
C 0.695 0.631 -2.925 1.662 4.268 0.485
C 0.166 -0.175 -1.956 0.108 0.920 -1.486
H 1.128 -1.732 4.684 -0.160 -0.134 0.132
H 1.776 -0.235 4.213 0.631 0.276 -0.706
H 0.373 -0.201 5.128 -0.809 0.149 0.715
H 1.296 -2.077 2.117 1.972 -2.277 0.593
H 1.323 -0.440 1.604 0.711 0.503 -0.077
H 0.306 -2.064 -0.069 0.570 -0.197 -0.418
H -2.009 -1.696 -1.461 -0.416 0.746 1.649
H -3.204 -0.805 -0.372 0.002 0.177 -0.216
H -1.575 0.102 0.969 0.591 0.140 0.142
H -0.740 2.177 0.251 -1.001 0.936 1.639
H 0.281 3.669 -1.334 0.410 -0.733 -0.166
H 1.942 3.851 -3.216 -0.023 -0.724 -0.762
H 0.767 3.343 -4.488 0.665 -0.480 0.902
H 2.307 2.376 -4.346 -1.272 0.949 1.389
H 1.229 0.263 -3.812 -0.581 0.004 0.424
H 0.141 -1.164 -2.264 -0.195 -2.091 0.290

**N#C[C@](O)(C[SiH3])Cc1ccccc1**

Energy above the relaxed shape: 0.155 eV

26
positions, forces
N -1.990 1.238 -1.622 0.017 -0.033 0.028
C -1.566 0.395 -0.953 -0.026 0.048 -0.034
C -1.020 -0.662 -0.062 -0.020 0.000 0.011
O -0.137 -1.492 -0.790 0.033 -0.002 -0.013
C -2.161 -1.555 0.414 -0.046 0.031 0.008
Si -2.893 -2.660 -0.929 -1.656 2.137 0.522
C -0.299 0.015 1.121 0.013 -0.006 0.007
C 0.913 0.797 0.699 0.026 -0.023 -0.003
C 0.804 2.128 0.293 0.006 0.035 -0.002
C 1.924 2.829 -0.138 -0.025 -0.017 0.011
C 3.168 2.208 -0.171 0.005 0.008 -0.005
C 3.289 0.884 0.233 0.008 -0.013 -0.002
C 2.167 0.183 0.665 -0.019 0.029 0.003
H 0.641 -0.974 -1.028 -0.013 -0.014 0.004
H -2.948 -0.933 0.846 0.019 0.001 0.002
H -1.775 -2.192 1.213 -0.001 0.001 0.003
H -3.121 -1.884 -2.160 -0.023 0.036 -0.004
H -4.185 -3.171 -0.427 -0.031 0.020 0.009
H -2.081 -3.712 -1.186 1.731 -2.226 -0.542
H -1.014 0.656 1.637 -0.005 0.002 -0.001
H -0.010 -0.788 1.800 -0.003 0.002 0.003
H -0.161 2.615 0.310 0.001 -0.002 -0.001
H 1.825 3.860 -0.448 -0.001 -0.004 -0.001
H 4.038 2.755 -0.505 0.003 -0.004 0.001
H 4.254 0.397 0.217 0.002 0.000 -0.001
H 2.265 -0.844 0.993 0.004 -0.006 -0.002

**COC(=O)/C=C/[C@H](C=O)c1ccc([N+](=O)[O-])cc1**

Energy above the relaxed shape: 9.937 eV

29
positions, forces
C -2.335 -3.953 3.319 29.143 -0.321 3.764
O -1.540 -2.684 3.100 -1.053 1.604 -1.230
C -1.735 -2.005 1.776 -6.101 -11.110 2.581
O -2.509 -2.734 1.079 2.679 3.802 0.240
C -1.175 -0.806 1.815 3.627 6.891 -2.362
C -1.105 0.017 0.716 -4.534 -7.488 -1.275
C -0.535 1.206 0.437 -0.007 7.187 3.584
C -1.695 2.321 0.097 -3.193 -1.004 -2.385
O -2.925 2.070 -0.224 5.896 1.105 1.821
C 0.557 1.227 -0.514 -3.853 -0.194 -1.649
C 0.042 0.971 -1.764 12.270 0.449 -0.567
C 1.139 0.896 -2.747 -9.221 -0.670 -5.044
C 2.374 1.101 -2.576 4.044 1.477 6.256
N 3.397 1.136 -3.415 1.738 -2.316 -10.828
O 3.195 0.908 -4.742 -0.855 0.937 4.024
O 4.523 1.210 -3.079 2.527 0.749 1.871
C 2.835 1.350 -1.296 -1.738 0.891 6.169
C 1.842 1.492 -0.208 2.312 -1.134 -2.153
H -1.707 -4.647 2.589 -2.022 0.816 1.438
H -1.730 -4.217 4.437 -2.822 0.539 -3.053
H -3.134 -3.989 3.203 -22.302 -0.216 -2.811
H -0.543 -0.471 2.611 -0.193 -0.421 0.909
H -1.691 -0.412 -0.216 1.011 0.653 1.808
H -0.168 1.704 1.373 -0.025 -0.441 -0.175
H -1.225 3.372 0.008 -0.946 -1.249 0.281
H -0.770 0.886 -2.212 -7.770 -0.808 -2.492
H 0.883 0.823 -3.910 0.151 -0.165 2.619
H 3.835 1.415 -0.868 -0.042 0.066 -1.188
H 1.943 1.560 0.868 1.280 0.370 -0.156

**N#C[C@](N)(CF)CCl**

Energy above the relaxed shape: 0.137 eV

14
positions, forces
N -1.303 0.402 -2.373 0.065 0.071 0.011
C -0.708 0.243 -1.393 -0.420 -0.098 -0.319
C 0.019 -0.057 -0.145 0.069 0.397 -0.488
N 1.214 -0.802 -0.372 -0.078 -2.144 0.053
C -0.886 -0.823 0.776 1.077 -1.387 1.304
F -1.184 -2.073 0.231 0.013 0.650 0.101
C 0.374 1.241 0.538 0.374 0.322 -0.373
Cl 1.416 2.265 -0.466 0.176 -0.016 -0.128
H 0.992 -1.735 -0.776 0.172 1.004 0.487
H 1.828 -0.351 -1.007 0.471 0.559 -0.514
H -0.330 -1.019 1.739 -0.589 0.257 -0.986
H -1.785 -0.285 0.970 -0.797 0.233 0.046
H 0.897 1.057 1.446 0.459 -0.308 0.627
H -0.479 1.833 0.741 -0.993 0.457 0.177

**C=C(C)CN(C=O)Cc1ccco1**

Energy above the relaxed shape: 7.802 eV

26
positions, forces
C 1.477 0.931 -2.253 -1.100 2.074 -2.567
C 1.764 -0.130 -1.556 -2.701 4.246 4.989
C 2.094 -1.326 -2.112 -5.848 -4.991 12.438
C 1.556 0.059 0.047 -5.566 -3.083 -6.331
N 0.349 -0.843 0.525 6.243 6.573 -4.613
C 0.763 -1.654 1.319 -12.296 -8.710 5.343
O -0.093 -2.482 1.998 2.654 2.477 -2.797
C -0.900 -0.649 0.069 -2.512 -3.176 0.939
C -1.632 0.339 0.812 0.409 4.194 -2.172
C -2.386 0.422 1.869 -1.459 0.890 0.902
C -2.762 1.855 1.995 -3.673 -3.877 6.397
C -2.265 2.598 1.106 3.548 -4.566 -3.649
O -1.473 1.663 0.308 0.071 0.466 -0.574
H 0.997 1.858 -1.955 0.496 -0.118 0.822
H 1.519 0.920 -3.349 0.216 -0.356 0.277
H 1.313 -2.282 -1.732 1.805 2.706 -1.067
H 2.143 -1.351 -2.971 0.979 -0.439 -15.021
H 2.891 -1.568 -1.634 5.673 -2.468 2.336
H 1.191 0.976 0.172 -0.576 3.920 0.828
H 2.318 -0.271 0.533 4.736 -1.420 3.225
H 1.557 -1.712 1.749 10.143 -0.067 3.679
H -0.849 -0.604 -0.947 -0.326 1.210 -2.923
H -1.264 -1.675 0.221 -1.150 0.351 0.289
H -2.689 -0.469 2.362 -0.454 -0.051 0.910
H -3.382 2.122 2.869 0.361 0.246 -0.794
H -2.058 3.537 0.884 0.323 3.969 -0.866